# Computed bonds broken and formed (isolated molecules, 298.15 K, bond dissociation enthalpies in kJ/mol, ±3 kJ/mol)

N#Cc1cccc(NC(=O)CCl)c1 + CCl -> CC(Cl)C(=O)Nc1cccc(C#N)c1 + Cl
Broken: C-H in N#Cc1cccc(NC(=O)CCl)c1 388.2, C-Cl in CCl 349.7
Formed: C-C in CC(Cl)C(=O)Nc1cccc(C#N)c1 351.3, H-Cl in Cl 431.1
ΔH = 737.9 - 782.4 = -44.5 kJ/mol